Relaxed molecules, calculated positions (bohr). Atoms in the order of the SMILES, hydrogens last

COC(CO)(CC#N)OC

Bonds of each atom but hydrogen, with their lengths:
C1: O2 2.687, H11 2.060, H12 2.060, H13 2.050
O2: C1 2.687, C3 2.631
C3: O2 2.631, C4 2.881, C6 2.898, O9 2.674
C4: C3 2.881, O5 2.666, H14 2.064, H15 2.055
O5: C4 2.666, H16 1.817
C6: C3 2.898, C7 2.758, H17 2.054, H18 2.056
C7: C6 2.758, N8 2.183
N8: C7 2.183
O9: C3 2.674, C10 2.689
C10: O9 2.689, H19 2.058, H20 2.062, H21 2.050

atom x y z
C1 1.892 3.544 1.137
O2 2.016 1.268 -0.285
C3 0.026 -0.413 0.082
C4 0.722 -2.754 -1.446
O5 -1.253 -4.544 -1.419
C6 -0.453 -1.073 2.863
C7 1.866 -1.817 4.158
N8 3.717 -2.385 5.167
O9 -2.321 0.596 -0.709
C10 -2.369 1.499 -3.241
H11 0.034 4.420 0.976
H12 2.337 3.208 3.120
H13 3.312 4.789 0.340
H14 1.221 -2.169 -3.361
H15 2.371 -3.644 -0.603
H16 -2.785 -3.673 -1.861
H17 -1.796 -2.626 2.926
H18 -1.291 0.542 3.821
H19 -0.806 2.788 -3.602
H20 -2.292 -0.046 -4.605
H21 -4.150 2.492 -3.453

N#CCC(O)(O)CCO

Bonds of each atom but hydrogen, with their lengths:
N1: C2 2.185
C2: N1 2.185, C3 2.758
C3: C2 2.758, C4 2.899, H10 2.060, H11 2.057
C4: C3 2.899, O5 2.664, O6 2.641, C7 2.880
O5: C4 2.664, H12 1.817
O6: C4 2.641, H13 1.829
C7: C4 2.880, C8 2.857, H14 2.060, H15 2.061
C8: C7 2.857, O9 2.710, H16 2.059, H17 2.062
O9: C8 2.710, H18 1.811

atom x y z
N1 4.768 -4.534 1.755
C2 4.213 -2.849 0.480
C3 3.496 -0.689 -1.077
C4 0.645 -0.168 -1.025
O5 -0.712 -2.308 -1.848
O6 0.326 1.852 -2.696
C7 -0.291 0.418 1.635
C8 -3.118 0.809 1.770
O9 -3.734 2.977 0.266
H10 4.052 -1.033 -3.030
H11 4.502 0.983 -0.425
H12 -0.460 -2.437 -3.643
H13 -1.274 2.635 -2.282
H14 0.209 -1.153 2.870
H15 0.683 2.105 2.308
H16 -4.089 -0.858 1.051
H17 -3.681 1.130 3.727
H18 -5.536 3.124 0.158

C=C/C=C\[C@@H](O)C#CC

Bonds of each atom but hydrogen, with their lengths:
C1: C2 2.531, H10 2.044, H11 2.039
C2: C1 2.531, C3 2.748, H12 2.044
C3: C2 2.748, C4 2.532, H13 2.049
C4: C3 2.532, C5 2.835, H14 2.045
C5: C4 2.835, O6 2.695, C7 2.775, H15 2.063
O6: C5 2.695, H16 1.813
C7: C5 2.775, C8 2.280
C8: C7 2.280, C9 2.758
C9: C8 2.758, H17 2.055, H18 2.055, H19 2.057

C5 [C@@H]: H15, O6, C7 clockwise seen from C4
C3=C4 Z: C2 and C5 on the same side

atom x y z
C1 -2.706 4.651 4.691
C2 -2.187 3.277 2.630
C3 0.075 3.667 1.120
C4 0.760 2.371 -0.945
C5 -0.681 0.238 -2.133
O6 -0.864 0.802 -4.762
C7 0.608 -2.183 -1.709
C8 1.654 -4.184 -1.391
C9 2.929 -6.595 -0.980
H10 -1.437 6.125 5.321
H11 -4.396 4.330 5.785
H12 -3.496 1.811 2.067
H13 1.320 5.161 1.764
H14 2.508 2.832 -1.902
H15 -2.574 0.117 -1.322
H16 -1.295 -0.735 -5.622
H17 3.332 -7.517 -2.772
H18 4.705 -6.315 0.016
H19 1.751 -7.855 0.141